Reaction enthalpies from bond strengths, computed (gas phase, 298.15 K, bond dissociation enthalpies in kcal/mol, ±0.5 kcal/mol)

OB(O)OCC(F)(F)F + N -> NC(F)(F)F + COB(O)O
Broken: C-C in OB(O)OCC(F)(F)F 96.7, N-H in N 107.2
Formed: C-N in NC(F)(F)F 104.3, C-H in COB(O)O 97.6
ΔH = 203.9 - 201.9 = 2.0 kcal/mol